Conformers, calculated (isolated molecules, atoms numbered as in the SMILES, hydrogens last, machine-learned potential, ±0.1 kcal/mol)

**CN(Cc1nnns1)[C@@]1(C(=O)Nc2cn[nH]c2)CCON1**

conformer  shape                                                                                                                                                               ΔE (kcal/mol)
1          C1-N2-C3-C4 86°; N2-C3-C4-N5 44°; C1-N2-C9-C10 -171°; N2-C9-C10-O11 -155°; C9-C10-N12-C13 -179°; hydrogen bond N12-H···N5 2.25 Å; hydrogen bond N21-H···O11 2.18 Å  0.00
2          C1-N2-C3-C4 87°; N2-C3-C4-N5 44°; C1-N2-C9-C10 -172°; N2-C9-C10-O11 -154°; C9-C10-N12-C13 -178°; hydrogen bond N12-H···N5 2.26 Å; hydrogen bond N21-H···O11 2.18 Å  0.94
3          C1-N2-C3-C4 76°; N2-C3-C4-N5 -142°; C1-N2-C9-C10 -70°; N2-C9-C10-O11 153°; C9-C10-N12-C13 -176°                                                                     1.41
4          C1-N2-C3-C4 -78°; N2-C3-C4-N5 152°; C1-N2-C9-C10 -72°; N2-C9-C10-O11 72°; C9-C10-N12-C13 179°                                                                       1.66
5          C1-N2-C3-C4 74°; N2-C3-C4-N5 27°; C1-N2-C9-C10 59°; N2-C9-C10-O11 70°; C9-C10-N12-C13 177°                                                                          3.63

**CN(Cc1nnsn1)c1ccnnc1CCc1ccccc1**

conformer  shape                                                                                             ΔE (kcal/mol)
1          C1-N2-C3-C4 82°; N2-C3-C4-N5 -158°; C1-N2-C9-C10 14°; N13-C14-C15-C16 72°; C14-C15-C16-C17 161°   0.00
2          C1-N2-C3-C4 -76°; N2-C3-C4-N5 78°; C1-N2-C9-C10 16°; N13-C14-C15-C16 73°; C14-C15-C16-C17 174°    0.19
3          C1-N2-C3-C4 97°; N2-C3-C4-N5 -41°; C1-N2-C9-C10 14°; N13-C14-C15-C16 -20°; C14-C15-C16-C17 -173°  0.20
4          C1-N2-C3-C4 61°; N2-C3-C4-N5 75°; C1-N2-C9-C10 -18°; N13-C14-C15-C16 50°; C14-C15-C16-C17 61°     0.28
5          C1-N2-C3-C4 72°; N2-C3-C4-N5 69°; C1-N2-C9-C10 20°; N13-C14-C15-C16 -92°; C14-C15-C16-C17 174°    0.88

**CN(N)[C@@H]1[C@@H](C(=O)O)[C@@H](CN)CC[C@@H]1C(C)(C)CCO**

conformer  shape                                                                                                                                                                                                      ΔE (kcal/mol)
1          C1-N2-N3-H24 170°; C1-N2-C4-C5 53°; C4-C5-C6-O7 21°; C5-C6-O8-H28 -7°; C5-C9-C10-N11 -46°; N2 on C4 axial; C6 on C5 axial; C10 on C9 equatorial; C15 on C14 equatorial; hydrogen bond O8-H···N11 1.81 Å    0.00
2          C1-N2-N3-H24 164°; C1-N2-C4-C5 50°; C4-C5-C6-O7 -123°; C5-C6-O8-H28 -180°; C5-C9-C10-N11 -168°; N2 on C4 axial; C6 on C5 axial; C10 on C9 equatorial; C15 on C14 equatorial                                1.96
3          C1-N2-N3-H24 -78°; C1-N2-C4-C5 -149°; C4-C5-C6-O7 22°; C5-C6-O8-H28 -16°; C5-C9-C10-N11 -58°; hydrogen bond O8-H···N11 1.83 Å                                                                              2.42
4          C1-N2-N3-H24 -86°; C1-N2-C4-C5 -77°; C4-C5-C6-O7 28°; C5-C6-O8-H28 -177°; C5-C9-C10-N11 -172°                                                                                                              2.43
5          C1-N2-N3-H24 153°; C1-N2-C4-C5 21°; C4-C5-C6-O7 24°; C5-C6-O8-H28 -177°; C5-C9-C10-N11 -177°; N2 on C4 equatorial; C6 on C5 equatorial; C10 on C9 axial; C15 on C14 axial; hydrogen bond N3-H···O7 2.21 Å  4.16